## Bond dissociation enthalpies (calculated, isolated molecules, 298.15 K, some bonds left out, ±0.5 kcal/mol)

### COC(CC(=O)O)OC

bond: radicals formed, bond dissociation enthalpy (kcal/mol)
C-O: methyl radical ([CH3]) + COC([O])CC(=O)O, 83.2
C-C: CO[CH]OC + [CH2]C(=O)O, 84.6
C-O: methoxy radical (C[O]) + CO[CH]CC(=O)O, 88.7
C-C: [CH2]C(OC)OC + O=[C]O, 93.3
C-H: [CH2]OC(CC(=O)O)OC + hydrogen atom ([H]), 96.9
C-H: CO[C](CC(=O)O)OC + hydrogen atom ([H]), 97.0
C-H: COC([CH]C(=O)O)OC + hydrogen atom ([H]), 97.4
C-O: COC(C[C]=O)OC + hydroxyl radical ([OH]), 109.8
O-H: COC(CC([O])=O)OC + hydrogen atom ([H]), 109.9

### NC(=O)c1nnn[nH]1

C-N: amino radical ([NH2]) + O=[C]c1nnn[nH]1, 107.8
C-C: N[C]=O + [c]1nnn[nH]1, 112.1
N-H: NC(=O)C1=NN=N[N]1 + hydrogen atom ([H]), 116.7
N-H: [NH]C(=O)c1nnn[nH]1 + hydrogen atom ([H]), 118.1

### OOCCC1CCC1

O-O: hydroxyl radical ([OH]) + [O]CCC1CCC1, 43.8
C-O: [O]O + [CH2]CC1CCC1, 70.1
O-H: [O]OCCC1CCC1 + hydrogen atom ([H]), 84.9
C-C: [CH2]COO + [CH]1CCC1, 90.8
C-H: OOC[CH]C1CCC1 + hydrogen atom ([H]), 98.2
C-H: OOCC[C]1CCC1 + hydrogen atom ([H]), 98.5
C-H: OOCCC1C[CH]C1 + hydrogen atom ([H]), 99.7
C-H: OOCCC1[CH]CC1 + hydrogen atom ([H]), 100.5

### CCC(=O)N(C)CC=O

C-C: [CH2]N(C)C(=O)CC + formyl radical ([CH]=O), 75.0
C-H: CCC(=O)N(C)[CH]C=O + hydrogen atom ([H]), 82.1
C-N: CCC(=O)[N]C + [CH2]C=O, 82.4
C-C: ethyl radical ([CH2]C) + CN([C]=O)CC=O, 86.7
C-C: methyl radical ([CH3]) + [CH2]C(=O)N(C)CC=O, 87.1
C-N: CCC(=O)[N]CC=O + methyl radical ([CH3]), 89.0
C-H: CCC(=O)N(C)C[C]=O + hydrogen atom ([H]), 89.3
C-N: CC[C]=O + C[N]CC=O, 91.2
C-H: [CH2]N(CC=O)C(=O)CC + hydrogen atom ([H]), 93.2
C-H: C[CH]C(=O)N(C)CC=O + hydrogen atom ([H]), 94.3
C-H: [CH2]CC(=O)N(C)CC=O + hydrogen atom ([H]), 101.8

### CS(=O)COS(C)(=O)=O

C-S: C[S]=O + [CH2]OS(C)(=O)=O, 52.7
C-S: methyl radical ([CH3]) + CS(=O)(=O)OC[S]=O, 56.7
C-S: CS(=O)CO[S](=O)=O + methyl radical ([CH3]), 78.6
C-O: [CH2]S(C)=O + CS([O])(=O)=O, 85.7
C-H: CS(=O)[CH]OS(C)(=O)=O + hydrogen atom ([H]), 98.3
C-H: [CH2]S(=O)COS(C)(=O)=O + hydrogen atom ([H]), 102.3
C-H: [CH2]S(=O)(=O)OCS(C)=O + hydrogen atom ([H]), 104.6

### [N-]=[N+]=NC(=O)CCl

C-Cl: [CH2]C(=O)N=[N+]=[N-] + chlorine atom ([Cl]), 74.5
C-N: [N]=[N+]=[N-] + O=[C]CCl, 75.9
C-C: [N-]=[N+]=N[C]=O + [CH2]Cl, 83.4
C-H: [N-]=[N+]=NC(=O)[CH]Cl + hydrogen atom ([H]), 89.9

### COC(O)CS(C)=O

C-S: COC(O)C[S]=O + methyl radical ([CH3]), 55.7
C-S: [CH2]C(O)OC + C[S]=O, 57.6
C-O: methyl radical ([CH3]) + CS(=O)CC([O])O, 85.3
C-O: methoxy radical (C[O]) + CS(=O)C[CH]O, 87.0
C-C: CO[CH]O + [CH2]S(C)=O, 91.5
C-H: CO[C](O)CS(C)=O + hydrogen atom ([H]), 93.2
C-H: [CH2]OC(O)CS(C)=O + hydrogen atom ([H]), 97.4
C-O: CO[CH]CS(C)=O + hydroxyl radical ([OH]), 99.1
C-H: COC(O)[CH]S(C)=O + hydrogen atom ([H]), 101.4
C-H: [CH2]S(=O)CC(O)OC + hydrogen atom ([H]), 101.7
O-H: COC([O])CS(C)=O + hydrogen atom ([H]), 107.9

### OCCC1(CCO)CC1

C-C: [CH2]O + [CH2]C1(CCO)CC1, 85.1
C-H: O[CH]CC1(CCO)CC1 + hydrogen atom ([H]), 92.9
C-O: hydroxyl radical ([OH]) + [CH2]CC1(CCO)CC1, 94.6
C-C: [CH2]CO + OCC[C]1CC1, 97.3
C-H: OC[CH]C1(CCO)CC1 + hydrogen atom ([H]), 97.7
O-H: [O]CCC1(CCO)CC1 + hydrogen atom ([H]), 106.7
C-H: OCCC1(CCO)[CH]C1 + hydrogen atom ([H]), 108.8